**Vibrations, computed (isolated molecules, harmonic)**

C[Si](C)(C)[C@@H]1[C@H](N(N)C=O)COC[C@@H]1O, C9H20N2O3Si:

Frequencies (harmonic, cm-1): 55, 62, 78, 110, 116, 144, 157, 175, 176, 194, 199, 209, 213, 231, 243, 259, 284, 306, 330, 337, 379, 398, 474, 480, 554, 602, 646, 674, 682, 701, 703, 716, 756, 763, 797, 829, 860, 867, 873, 884, 893, 919, 952, 981, 1008, 1028, 1063, 1087, 1114, 1143, 1172, 1204, 1244, 1252, 1284, 1286, 1289, 1296, 1299, 1320, 1351, 1355, 1368, 1369, 1386, 1417, 1424, 1458, 1461, 1464, 1472, 1474, 1481, 1485, 1496, 1500, 1506, 1657, 1728, 2974, 2981, 2986, 3022, 3023, 3025, 3030, 3046, 3051, 3097, 3103, 3105, 3107, 3108, 3114, 3125, 3134, 3423, 3509, 3543
Zero-point energy: 186.9 kcal/mol
Entropy at 298.15 K (vibrations below 60 cm^-1 counted as 60): 553.2 J/(mol K)
Rotational constants (GHz): 0.612, 0.551, 0.385

C[Si](C)(C)[C@H]1[C@H](N(N)C=O)COC[C@@H]1O, C9H20N2O3Si:

Frequencies (harmonic, cm-1): 33, 43, 56, 113, 125, 144, 156, 157, 173, 182, 197, 208, 214, 230, 239, 247, 264, 282, 285, 346, 355, 368, 375, 413, 451, 462, 532, 576, 630, 681, 694, 701, 721, 774, 780, 784, 857, 867, 876, 900, 929, 975, 985, 1019, 1034, 1066, 1078, 1097, 1110, 1135, 1164, 1207, 1233, 1244, 1275, 1287, 1289, 1297, 1308, 1322, 1333, 1348, 1352, 1368, 1386, 1414, 1424, 1431, 1450, 1456, 1457, 1463, 1472, 1475, 1485, 1499, 1511, 1698, 1737, 2979, 2998, 3002, 3016, 3017, 3021, 3025, 3031, 3051, 3086, 3098, 3104, 3105, 3110, 3113, 3114, 3132, 3458, 3527, 3831
Zero-point energy: 186.0 kcal/mol
Entropy at 298.15 K (vibrations below 60 cm^-1 counted as 60): 567.5 J/(mol K)
Rotational constants (GHz): 0.612, 0.503, 0.330